**Computed vibrations (isolated molecules, harmonic)**

CCc1cc(O)nc(SC)c1, C8H11NOS

Frequencies (harmonic, cm-1): 25, 53, 115, 160, 162, 190, 211, 227, 281, 306, 337, 418, 498, 502, 532, 582, 625, 670, 745, 752, 797, 854, 864, 883, 964, 983, 991, 1004, 1032, 1088, 1091, 1148, 1178, 1261, 1271, 1318, 1336, 1356, 1371, 1413, 1456, 1465, 1484, 1497, 1504, 1506, 1519, 1610, 1662, 3042, 3050, 3060, 3092, 3124, 3124, 3158, 3162, 3188, 3208, 3792
Zero-point energy: 4.854 eV
Entropy at 298.15 K (vibrations below 60 cm^-1 counted as 60): 443.5 J/(mol K)
Rotational constants (GHz): 1.396, 0.649, 0.463

CCc1cc([N+](=O)[O-])cc(C=O)n1, C8H8N2O3

Frequencies (harmonic, cm-1): 32, 41, 85, 130, 147, 166, 195, 234, 257, 312, 348, 393, 475, 493, 522, 560, 618, 692, 754, 761, 798, 800, 918, 925, 932, 957, 1006, 1021, 1022, 1087, 1094, 1109, 1206, 1264, 1300, 1310, 1364, 1376, 1394, 1412, 1450, 1470, 1492, 1507, 1517, 1596, 1629, 1653, 1767, 2988, 3045, 3060, 3105, 3126, 3135, 3231, 3242
Zero-point energy: 4.248 eV
Entropy at 298.15 K (vibrations below 60 cm^-1 counted as 60): 454.2 J/(mol K)
Rotational constants (GHz): 0.851, 0.691, 0.394

CN(C)c1cc(C(=O)O)cc(F)n1, C8H9FN2O2

Frequencies (harmonic, cm-1): 47, 65, 97, 116, 137, 155, 169, 228, 250, 268, 338, 363, 442, 449, 501, 563, 565, 626, 630, 670, 682, 746, 784, 852, 871, 879, 966, 998, 1062, 1090, 1122, 1134, 1163, 1189, 1205, 1280, 1296, 1328, 1377, 1426, 1448, 1458, 1488, 1492, 1503, 1514, 1523, 1559, 1617, 1668, 1805, 3005, 3014, 3093, 3112, 3146, 3170, 3248, 3256, 3777
Zero-point energy: 4.589 eV
Entropy at 298.15 K (vibrations below 60 cm^-1 counted as 60): 462.4 J/(mol K)
Rotational constants (GHz): 1.104, 0.589, 0.386

CN(C)c1cc(C2CC2)cc(C(=O)O)n1, C11H14N2O2

Frequencies (harmonic, cm-1): 52, 70, 72, 98, 119, 126, 132, 151, 180, 205, 257, 273, 333, 349, 359, 410, 483, 530, 541, 578, 633, 663, 698, 742, 756, 790, 800, 834, 849, 855, 895, 896, 929, 960, 999, 1044, 1055, 1079, 1083, 1090, 1131, 1138, 1150, 1159, 1205, 1208, 1219, 1238, 1277, 1302, 1325, 1397, 1399, 1444, 1451, 1469, 1477, 1490, 1493, 1501, 1512, 1520, 1524, 1553, 1608, 1664, 1832, 3002, 3016, 3086, 3111, 3145, 3148, 3151, 3155, 3173, 3217, 3218, 3236, 3249, 3588
Zero-point energy: 6.519 eV
Entropy at 298.15 K (vibrations below 60 cm^-1 counted as 60): 505.7 J/(mol K)
Rotational constants (GHz): 0.656, 0.508, 0.294

CN(C)c1cc(C2CC2)cc(F)n1, C10H13FN2

Frequencies (harmonic, cm-1): 48, 66, 111, 121, 142, 147, 171, 222, 249, 269, 315, 349, 394, 436, 513, 555, 579, 631, 655, 682, 746, 789, 826, 829, 840, 849, 925, 927, 992, 1000, 1053, 1062, 1078, 1084, 1091, 1132, 1134, 1163, 1184, 1208, 1216, 1231, 1275, 1301, 1328, 1397, 1433, 1446, 1460, 1477, 1489, 1494, 1503, 1511, 1521, 1526, 1557, 1616, 1667, 2996, 3009, 3086, 3109, 3142, 3148, 3152, 3169, 3176, 3221, 3224, 3236, 3249
Zero-point energy: 5.885 eV
Entropy at 298.15 K (vibrations below 60 cm^-1 counted as 60): 464.0 J/(mol K)
Rotational constants (GHz): 1.238, 0.532, 0.386

CN(C)c1cc(CN)nc(CN)c1, C9H16N4

Frequencies (harmonic, cm-1): 37, 41, 68, 93, 131, 146, 156, 166, 211, 234, 267, 278, 308, 330, 338, 373, 418, 536, 544, 564, 571, 673, 700, 768, 843, 844, 857, 902, 903, 912, 944, 1000, 1022, 1034, 1089, 1118, 1122, 1141, 1151, 1166, 1173, 1187, 1252, 1263, 1273, 1328, 1373, 1374, 1396, 1399, 1423, 1449, 1479, 1480, 1489, 1489, 1496, 1500, 1520, 1522, 1547, 1598, 1651, 1670, 1670, 2999, 3004, 3048, 3048, 3086, 3086, 3097, 3097, 3140, 3150, 3214, 3214, 3488, 3488, 3569, 3570
Zero-point energy: 6.900 eV
Entropy at 298.15 K (vibrations below 60 cm^-1 counted as 60): 496.4 J/(mol K)
Rotational constants (GHz): 0.936, 0.584, 0.377